# Reaction thermochemistry (computed, isolated molecules, 298.15 K, ±3 kJ/mol)

reaction: heat of reaction (kJ/mol) | Gibbs energy of reaction (kJ/mol)
- C=CC(N)C(=O)OCC(=O)O + hydrogen chloride, Cl → CC(Cl)C(N)C(=O)OCC(=O)O: -73 | -26
- C=CC(N)C(=O)OCC(=O)O + hydrogen bromide, Br → NC(CCBr)C(=O)OCC(=O)O: -78 | -32
- C=CC(N)C(=O)OCC(=O)O → C=CC(N)C(=O)OC + carbon dioxide, O=C=O: -32 | -79
- C=CC(N)C(=O)OCC(=O)O + hydrogen chloride, Cl → NC(CCCl)C(=O)OCC(=O)O: -64 | -19
- C=CC(N)C(=O)OCC(=O)O + water, O → NC(CCO)C(=O)OCC(=O)O: -42 | 8
- C=CC(N)C(=O)OCC(=O)O + hydrogen bromide, Br → CC(Br)C(N)C(=O)OCC(=O)O: -82 | -36
- C=CC(N)C(=O)OCC(=O)O + methanol, CO → C=CC(N)C(=O)OCC(=O)OC + water, O: -22 | -16
- C=CC(N)C(=O)OCC(=O)O + water, O → CC(O)C(N)C(=O)OCC(=O)O: -64 | -13
- C=CC(N)C(=O)OCC(=O)OC + methane, C → C=CC(N)C(=O)OCC + methyl formate, COC=O: 25 | 14
- C=CC(N)C(=O)OCC(=O)OC + bromine, BrBr → COC(=O)COC(=O)C(N)C(Br)CBr: -118 | -67
- C=CC(N)C(=O)OCC(=O)OC + methane, C → C=CC(N)C(=O)OC + methyl acetate, COC(C)=O: 8 | -7
- C=CC(N)C(=O)OCC(=O)OC + hydrogen bromide, Br → COC(=O)COC(=O)C(N)C(C)Br: -83 | -36
- C=CC(N)C(=O)OCC(=O)OC + chlorine, ClCl → C=CC(N)C(=O)OCC(=O)OCCl + hydrogen chloride, Cl: -109 | -106
- C=CC(N)C(=O)OCC(=O)OC + water, O → C=CC(N)C(=O)OCC(=O)O + methanol, CO: 22 | 16
- C=CC(N)C(=O)OCC(=O)OC + hydrogen chloride, Cl → COC(=O)COC(=O)C(N)CCCl: -66 | -22
- C=CC(N)C(=O)OCC(=O)OC + 1,3-butadiene, C=CC=C → COC(=O)COC(=O)C(N)C1CC=CCC1: -169 | -105
- C=CC(N)C(=O)OCC(N)=O + chlorine, ClCl → C=CC(N)C(=O)OC(Cl)C(N)=O + hydrogen chloride, Cl: -111 | -109
- C=CC(N)C(=O)OCC(N)=O + water, O → C=CC(N)C(=O)OCC(=O)O + ammonia, N: 8 | 7
- C=CC(N)C(=O)OCC(N)=O + water, O → CC(O)C(N)C(=O)OCC(N)=O: -70 | -20
- C=CC(N)C(=O)OCC(N)=O + water, O → NC(=O)COC(=O)C(N)CCO: -60 | -7
- C=CC(N)C(=O)OCC(N)=O + hydrogen bromide, Br → CC(Br)C(N)C(=O)OCC(N)=O: -84 | -37
- C=CC(N)C(=O)OCC(N)=O + chlorine, ClCl → C=CC(N)(Cl)C(=O)OCC(N)=O + hydrogen chloride, Cl: -137 | -133
- C=CC(N)C(=O)OCC(N)=O + bromine, BrBr → NC(=O)COC(=O)C(N)C(Br)CBr: -131 | -84
- C=CC(N)C(=O)OCC(N)=O + hydrogen, [H][H] → CCC(N)C(=O)OCC(N)=O: -131 | -94
- C=CC(N)C(=O)OCCN + hydrogen chloride, Cl → CC(Cl)C(N)C(=O)OCCN: -73 | -24
- C=CC(N)C(=O)OCCN + hydrogen bromide, Br → NCCOC(=O)C(N)CCBr: -76 | -26
- C=CC(N)C(=O)OCCN + chlorine, ClCl → C=CC(N)(Cl)C(=O)OCCN + hydrogen chloride, Cl: -127 | -123
- C=CC(N)C(=O)OCCN + water, O → C=CC(N)C(=O)O + ethanolamine, NCCO: 13 | 10
- C=CC(N)C(=O)OCCN + bromine, BrBr → NCCOC(=O)C(N)C(Br)CBr: -119 | -67
- C=CC(N)C(=O)OCCN + methane, C → C=CC(C)N + NCCOC=O: 34 | 25
- C=CC(N)C(=O)OCCN + water, O → NCCOC(=O)C(N)CCO: -42 | 7
- C=CC(N)C(=O)OCCN + water, O → CC(O)C(N)C(=O)OCCN: -62 | -12
- C=CC(N)C(=O)OCCO + hydrogen chloride, Cl → NC(CCCl)C(=O)OCCO: -67 | -21
- C=CC(N)C(=O)OCCO + methane, C → C=CCN + CC(=O)OCCO: 15 | 3
- C=CC(N)C(=O)OCCO + hydrogen, [H][H] → CCC(N)C(=O)OCCO: -132 | -96
- C=CC(N)C(=O)OCCO + water, O → C=CC(N)C(=O)O + ethylene glycol, OCCO: 16 | 10
- C=CC(N)C(=O)OCCO + hydrogen bromide, Br → NC(CCBr)C(=O)OCCO: -72 | -28
- C=CC(N)C(=O)OCCO + bromine, BrBr → NC(C(=O)OCCO)C(Br)CBr: -117 | -70
- C=CC(N)C(=O)OCCO + hydrogen bromide, Br → CC(Br)C(N)C(=O)OCCO: -79 | -35
- C=CC(N)C(=O)OCCO + water, O → NC(CCO)C(=O)OCCO: -44 | 5
- C=CC(N)C(=O)OCCl + chlorine, ClCl → C=CC(N)C(=O)OC(Cl)Cl + hydrogen chloride, Cl: -106 | -103
- C=CC(N)C(=O)OCCl + hydrogen chloride, Cl → NC(CCCl)C(=O)OCCl: -62 | -18
- C=CC(N)C(=O)OCCl + methane, C → C=CC(C)N + O=COCCl: 42 | 32
- C=CC(N)C(=O)OCCl + water, O → CC(O)C(N)C(=O)OCCl: -58 | -8
- C=CC(N)C(=O)OCCl + hydrogen, [H][H] → CCC(N)C(=O)OCCl: -133 | -96
- C=CC(N)C(=O)OCCl + 1,3-butadiene, C=CC=C → NC(C(=O)OCCl)C1CC=CCC1: -169 | -107
- C=CC(N)C(=O)OCCl + hydrogen bromide, Br → NC(CCBr)C(=O)OCCl: -74 | -27
- C=CC(N)C(=O)OCCl + bromine, BrBr → NC(C(=O)OCCl)C(Br)CBr: -121 | -71
- C=CC(N)C(=O)OCN(C)C + hydrogen, [H][H] → CCC(N)C(=O)OCN(C)C: -133 | -98
- C=CC(N)C(=O)OCN(C)C + bromine, BrBr → CN(C)COC(=O)C(N)C(Br)CBr: -119 | -69
- C=CC(N)C(=O)OCN(C)C + 1,3-butadiene, C=CC=C → CN(C)COC(=O)C(N)C1CC=CCC1: -170 | -107
- C=CC(N)C(=O)OCN(C)C + hydrogen bromide, Br → CN(C)COC(=O)C(N)CCBr: -74 | -29
- C=CC(N)C(=O)OCN(C)C + methane, C → ethylene, C=C + CC(N)C(=O)OCN(C)C: 13 | 8
- C=CC(N)C(=O)OCN(C)C + hydrogen chloride, Cl → CC(Cl)C(N)C(=O)OCN(C)C: -77 | -32
- C=CC(N)C(=O)OCN(C)C + chlorine, ClCl → C=CC(N)(Cl)C(=O)OCN(C)C + hydrogen chloride, Cl: -140 | -134
- C=CC(N)C(=O)OCN(C)C + water, O → CC(O)C(N)C(=O)OCN(C)C: -61 | -13
- C=CC(N)C(=O)OCNC(C)=O + water, O → C=CC(N)C(=O)O + CC(=O)NCO: 12 | 7
- C=CC(N)C(=O)OCNC(C)=O + methane, C → C=CC(N)C(=O)OCNC=O + ethane, CC: 51 | 47
- C=CC(N)C(=O)OCNC(C)=O + hydrogen bromide, Br → CC(=O)NCOC(=O)C(N)C(C)Br: -86 | -37
- C=CC(N)C(=O)OCNC(C)=O + bromine, BrBr → CC(=O)NCOC(=O)C(N)C(Br)CBr: -115 | -62
- C=CC(N)C(=O)OCNC(C)=O + hydrogen, [H][H] → CCC(N)C(=O)OCNC(C)=O: -131 | -95
- C=CC(N)C(=O)OCNC(C)=O + chlorine, ClCl → C=CC(N)C(=O)OCNC(=O)CCl + hydrogen chloride, Cl: -101 | -97
- C=CC(N)C(=O)OCNC(C)=O + 1,3-butadiene, C=CC=C → CC(=O)NCOC(=O)C(N)C1CC=CCC1: -173 | -109
- C=CC(N)C(=O)OCNC(C)=O + hydrogen bromide, Br → CC(=O)NCOC(=O)C(N)CCBr: -79 | -32
- C=CC(N)C(=O)OCOC + chlorine, ClCl → C=CC(N)C(=O)OC(Cl)OC + hydrogen chloride, Cl: -128 | -127
- C=CC(N)C(=O)OCOC + chlorine, ClCl → C=CC(N)(Cl)C(=O)OCOC + hydrogen chloride, Cl: -132 | -130
- C=CC(N)C(=O)OCOC + water, O → COCOC(=O)C(N)C(C)O: -57 | -10
- C=CC(N)C(=O)OCOC + 1,3-butadiene, C=CC=C → COCOC(=O)C(N)C1CC=CCC1: -170 | -109
- C=CC(N)C(=O)OCOC + hydrogen chloride, Cl → COCOC(=O)C(N)CCCl: -71 | -27
- C=CC(N)C(=O)OCOC + hydrogen chloride, Cl → COCOC(=O)C(N)C(C)Cl: -80 | -35
- C=CC(N)C(=O)OCOC + hydrogen, [H][H] → CCC(N)C(=O)OCOC: -134 | -99
- C=CC(N)C(=O)OCOC + methane, C → C=CCN + COCOC(C)=O: 17 | 2
- C=CC(N)C(=O)OCOC(C)=O + chlorine, ClCl → C=CC(N)C(=O)OCOC(=O)CCl + hydrogen chloride, Cl: -89 | -85
- C=CC(N)C(=O)OCOC(C)=O + hydrogen chloride, Cl → CC(=O)OCOC(=O)C(N)C(C)Cl: -74 | -28
- C=CC(N)C(=O)OCOC(C)=O + 1,3-butadiene, C=CC=C → CC(=O)OCOC(=O)C(N)C1CC=CCC1: -170 | -107
- C=CC(N)C(=O)OCOC(C)=O + bromine, BrBr → CC(=O)OCOC(=O)C(N)C(Br)CBr: -121 | -73
- C=CC(N)C(=O)OCOC(C)=O + hydrogen chloride, Cl → CC(=O)OCOC(=O)C(N)CCCl: -66 | -21
- C=CC(N)C(=O)OCOC(C)=O + hydrogen bromide, Br → CC(=O)OCOC(=O)C(N)CCBr: -73 | -27
- C=CC(N)C(=O)OCOC(C)=O + water, O → CC(=O)OCOC(=O)C(N)C(C)O: -65 | -15
- C=CC(N)C(=O)OCOC(C)=O + water, O → CC(=O)OCOC(=O)C(N)CCO: -51 | -2
- C=CC(N)C(=O)OCS(C)(=O)=O + methane, C → C=CC(C)N + CS(=O)(=O)COC=O: 40 | 29
- C=CC(N)C(=O)OCS(C)(=O)=O + hydrogen bromide, Br → CS(=O)(=O)COC(=O)C(N)CCBr: -74 | -28
- C=CC(N)C(=O)OCS(C)(=O)=O + water, O → C=CC(N)C(=O)O + CS(=O)(=O)CO: 1 | -5
- C=CC(N)C(=O)OCS(C)(=O)=O + hydrogen chloride, Cl → CC(Cl)C(N)C(=O)OCS(C)(=O)=O: -80 | -34
- C=CC(N)C(=O)OCS(C)(=O)=O + water, O → CC(O)C(N)C(=O)OCS(C)(=O)=O: -70 | -19
- C=CC(N)C(=O)OCS(C)(=O)=O + hydrogen chloride, Cl → CS(=O)(=O)COC(=O)C(N)CCCl: -65 | -19
- C=CC(N)C(=O)OCS(C)(=O)=O + chlorine, ClCl → C=CC(N)C(=O)OC(Cl)S(C)(=O)=O + hydrogen chloride, Cl: -106 | -105
- C=CC(N)C(=O)OCS(C)(=O)=O + methane, C → ethylene, C=C + CC(N)C(=O)OCS(C)(=O)=O: 17 | 12
- C=CC(N)C(=O)OC[N+](=O)[O-] + hydrogen, [H][H] → CCC(N)C(=O)OC[N+](=O)[O-]: -133 | -98
- C=CC(N)C(=O)OC[N+](=O)[O-] + water, O → C=CC(N)C(=O)O + O=[N+]([O-])CO: 1 | -5
- C=CC(N)C(=O)OC[N+](=O)[O-] + chlorine, ClCl → C=CC(N)C(=O)OC(Cl)[N+](=O)[O-] + hydrogen chloride, Cl: -96 | -93
- C=CC(N)C(=O)OC[N+](=O)[O-] + bromine, BrBr → NC(C(=O)OC[N+](=O)[O-])C(Br)CBr: -127 | -77
- C=CC(N)C(=O)OC[N+](=O)[O-] + hydrogen bromide, Br → NC(CCBr)C(=O)OC[N+](=O)[O-]: -72 | -25
- C=CC(N)C(=O)OC[N+](=O)[O-] + water, O → CC(O)C(N)C(=O)OC[N+](=O)[O-]: -64 | -15
- C=CC(N)C(=O)OC[N+](=O)[O-] + hydrogen chloride, Cl → NC(CCCl)C(=O)OC[N+](=O)[O-]: -61 | -15
- C=CC(N)C(=O)OC[N+](=O)[O-] + hydrogen chloride, Cl → CC(Cl)C(N)C(=O)OC[N+](=O)[O-]: -78 | -32